Heats of reaction, computed (isolated molecules, 298.15 K, ±3 kJ/mol):

reaction                                                                                 ΔH (kJ/mol)  ΔG (kJ/mol)
O=C(O)c1cccc2ccc(S)cc12 + CN → CNC(=O)c1cccc2ccc(S)cc12 + O                              -28          -26
O=C(O)c1cccc2ccc([N+](=O)[O-])cc12 + C → Cc1cccc2ccc([N+](=O)[O-])cc12 + O=CO            25           16
O=Cc1ccc2cccc(Br)c2c1 + NO → ON=Cc1ccc2cccc(Br)c2c1 + O                                  -54          -48
O=Cc1ccc2cccc(C(=O)O)c2c1 + O[N+](=O)[O-] → O=Cc1ccc2c([N+](=O)[O-])ccc(C(=O)O)c2c1 + O  -100         -95
O=Cc1ccc2cccc(C3CC3)c2c1 + ClCl → O=Cc1ccc2cccc(C3CC3Cl)c2c1 + Cl                        -121         -118
O=Cc1ccc2cccc(CO)c2c1 + C → C=O + Cc1ccc2cccc(CO)c2c1                                    54           46
O=Cc1ccc2cccc(S)c2c1 + C → C=O + Cc1ccc2cccc(S)c2c1                                      54           47
O=Cc1ccc2ccccc2c1 + NO → ON=Cc1ccc2ccccc2c1 + O                                          -56          -50